# Conformers of FC(F)CN=C=S, computed (isolated molecules, atoms numbered as in the SMILES, hydrogens last, ±0.1 kcal/mol)

conformer	shape	energy above the lowest (kcal/mol)
1	F1-C2-C4-N5 -176°; C2-C4-N5-C6 -88°	0.00
2	F1-C2-C4-N5 175°; C2-C4-N5-C6 163°	0.19
3	F1-C2-C4-N5 -59°; C2-C4-N5-C6 179°	1.29